Calculated conformers (isolated molecules, atoms numbered as in the SMILES, hydrogens last, from a machine-learned potential, ±0.4 kJ/mol)

**NC(=O)[C@@]1(F)CCC[C@H]2CNCN[C@H]21**

| conformer | shape | ΔE (kJ/mol) |
| --- | --- | --- |
| 1 | H15-N1-C2-O3 -179°; N1-C2-C4-F5 -2°; C2 on C4 equatorial; F5 on C4 axial; C10 on C9 equatorial; N13 on C14 axial; C8 on C9 axial; C4 on C14 equatorial; hydrogen bond N13-H···O3 2.11 Å | 0.00 |
| 2 | H15-N1-C2-O3 0°; N1-C2-C4-F5 -4°; C2 on C4 equatorial; F5 on C4 axial; C10 on C9 equatorial; N13 on C14 axial; C8 on C9 axial; C4 on C14 equatorial; hydrogen bond N13-H···O3 2.11 Å | 9.13 |

**NC(=O)[C@@]1(F)CCCC[C@@H]1SCn1cnnc1NO**

| conformer | shape | ΔE (kJ/mol) |
| --- | --- | --- |
| 1 | H20-N1-C2-O3 -10°; N1-C2-C4-F5 -14°; C9-C10-S11-C12 167°; C10-S11-C12-N13 97°; S11-C12-N13-C14 32°; C2 on C4 equatorial; F5 on C4 axial; S11 on C10 equatorial; hydrogen bond N1-H···O19 2.29 Å; hydrogen bond O19-H···O3 1.84 Å | 0.00 |
| 2 | H20-N1-C2-O3 -174°; N1-C2-C4-F5 -7°; C9-C10-S11-C12 -67°; C10-S11-C12-N13 -92°; S11-C12-N13-C14 126°; C2 on C4 equatorial; F5 on C4 axial; S11 on C10 equatorial | 10.62 |
| 3 | H20-N1-C2-O3 -174°; N1-C2-C4-F5 -8°; C9-C10-S11-C12 145°; C10-S11-C12-N13 -61°; S11-C12-N13-C14 90°; C2 on C4 equatorial; F5 on C4 axial; S11 on C10 equatorial | 15.18 |
| 4 | H20-N1-C2-O3 -8°; N1-C2-C4-F5 -2°; C9-C10-S11-C12 142°; C10-S11-C12-N13 103°; S11-C12-N13-C14 -115°; C2 on C4 equatorial; F5 on C4 axial; S11 on C10 equatorial | 16.49 |
| 5 | H20-N1-C2-O3 1°; N1-C2-C4-F5 -7°; C9-C10-S11-C12 -66°; C10-S11-C12-N13 58°; S11-C12-N13-C14 -123°; C2 on C4 equatorial; F5 on C4 axial; S11 on C10 equatorial | 16.98 |